Computed vibrations (isolated molecules, harmonic):

CC(=O)C(=O)C1CC1, C6H8O2

Frequencies (harmonic, cm-1): 45, 59, 119, 180, 244, 291, 337, 416, 522, 592, 724, 742, 813, 840, 881, 894, 960, 1040, 1053, 1083, 1097, 1114, 1141, 1218, 1220, 1269, 1397, 1432, 1464, 1466, 1472, 1502, 1743, 1769, 3059, 3130, 3152, 3155, 3175, 3230, 3246, 3260
Zero-point energy: 3.505 eV
Entropy at 298.15 K (vibrations below 60 cm^-1 counted as 60): 380.9 J/(mol K)
Rotational constants (GHz): 4.341, 1.380, 1.147

O=C(CCCl)NCCO, C5H10ClNO2

Frequencies (harmonic, cm-1): 40, 59, 81, 113, 151, 218, 256, 333, 339, 378, 423, 499, 534, 640, 685, 721, 833, 896, 914, 948, 997, 1041, 1077, 1118, 1121, 1170, 1222, 1236, 1281, 1308, 1329, 1385, 1399, 1410, 1413, 1474, 1478, 1487, 1511, 1560, 1746, 3054, 3060, 3074, 3105, 3112, 3117, 3134, 3175, 3651, 3820
Zero-point energy: 4.285 eV
Entropy at 298.15 K (vibrations below 60 cm^-1 counted as 60): 422.8 J/(mol K)
Rotational constants (GHz): 1.756, 1.026, 0.746

OC/C=C/S, C3H6OS

Frequencies (harmonic, cm-1): 99, 167, 242, 282, 326, 392, 480, 764, 808, 946, 962, 966, 1062, 1126, 1203, 1290, 1313, 1366, 1423, 1513, 1670, 2704, 3021, 3097, 3158, 3168, 3834
Zero-point energy: 2.317 eV
Entropy at 298.15 K (vibrations below 60 cm^-1 counted as 60): 331.7 J/(mol K)
Rotational constants (GHz): 19.066, 1.407, 1.383

OC/C=C\S, C3H6OS

Frequencies (harmonic, cm-1): 103, 180, 240, 340, 381, 476, 615, 697, 748, 937, 953, 968, 1017, 1096, 1208, 1242, 1363, 1386, 1426, 1517, 1646, 2692, 3040, 3084, 3171, 3193, 3834
Zero-point energy: 2.328 eV
Entropy at 298.15 K (vibrations below 60 cm^-1 counted as 60): 326.6 J/(mol K)
Rotational constants (GHz): 6.853, 2.713, 2.098

COCC(CC(C)=O)(OC)OC, C8H16O4

Frequencies (harmonic, cm-1): 34, 56, 87, 97, 103, 128, 133, 163, 180, 184, 222, 234, 269, 285, 348, 355, 377, 408, 440, 495, 560, 602, 662, 781, 832, 894, 930, 980, 1005, 1027, 1093, 1101, 1113, 1152, 1171, 1182, 1186, 1190, 1199, 1221, 1231, 1243, 1246, 1289, 1330, 1354, 1391, 1439, 1467, 1468, 1476, 1480, 1480, 1486, 1500, 1503, 1509, 1512, 1519, 1522, 1525, 1770, 2996, 3008, 3027, 3032, 3042, 3057, 3064, 3082, 3097, 3104, 3116, 3141, 3142, 3143, 3148, 3164
Zero-point energy: 6.545 eV
Entropy at 298.15 K (vibrations below 60 cm^-1 counted as 60): 505.2 J/(mol K)
Rotational constants (GHz): 0.899, 0.881, 0.602